**Conformers of Cc1ccc(Cc2ccccc2)[nH]1, calculated (gas phase, atoms numbered as in the SMILES, hydrogens last, machine-learned potential, ±0.1 kcal/mol)**

conformer,shape,ΔE (kcal/mol)
1,C4-C5-C6-C7 129°; C5-C6-C7-C8 -50°,0.00
2,C4-C5-C6-C7 -122°; C5-C6-C7-C8 -133°,0.02
3,C4-C5-C6-C7 -142°; C5-C6-C7-C8 67°,0.08
4,C4-C5-C6-C7 59°; C5-C6-C7-C8 -133°,2.00
5,C4-C5-C6-C7 -66°; C5-C6-C7-C8 -66°,2.20